Tautomeric equilibria, computed (gas phase, 298.15 K, ±0.5 kcal/mol)

tautomer A: tautomer B, ΔH (A to B) (kcal/mol), ΔG (A to B) (kcal/mol), B at equilibrium (%)
- O=C(C=CC[N+](=O)[O-])C[N+](=O)[O-]: O=[N+]([O-])C=CC=C(O)C=[N+]([O-])O, 5.1, 5.9, <1
- O=C(C=CC[N+](=O)[O-])C[N+](=O)[O-]: [O-][N+](O)=C=CCC(O)=C=[N+]([O-])O, 81.4, 81.5, <1
- O=C(C=CC[N+](=O)[O-])C[N+](=O)[O-]: O=[N+]([O-])CC(O)=CC=C=[N+]([O-])O, 42.2, 41.9, <1
- O=C(C=CC[N+](=O)[O-])C[N+](=O)[O-]: O=C(C=[N+]([O-])O)CC=C=[N+]([O-])O, 45.2, 45.9, <1
- CCNS(=O)(=O)c1cccc(O)c1: CCNS(=O)(=O)C1=CC=CC(=O)C1, 17.4, 16.8, <1